## Calculated enthalpies of homolysis (gas phase, 298.15 K, ±2 kJ/mol)

### N#CN1CCC(Cc2ccccc2)CC1=O

bond: radicals formed; enthalpy of homolysis (kJ/mol)
C-C: N#CN1CC[CH]CC1=O + [CH2]c1ccccc1; 324
C-H: N#CN1CCC([CH]c2ccccc2)CC1=O + [H]; 374
C-H: N#CN1CCC(Cc2ccccc2)[CH]C1=O + [H]; 394
C-H: N#CN1[CH]CC(Cc2ccccc2)CC1=O + [H]; 396
C-H: N#CN1CC[C](Cc2ccccc2)CC1=O + [H]; 408
C-H: N#CN1C[CH]C(Cc2ccccc2)CC1=O + [H]; 418
C-C: [CH2]C1CCN(C#N)C(=O)C1 + [c]1ccccc1; 435
C-H: N#CN1CCC(Cc2[c]cccc2)CC1=O + [H]; 471
C-H: N#CN1CCC(Cc2c[c]ccc2)CC1=O + [H]; 472
C-H: N#CN1CCC(Cc2cc[c]cc2)CC1=O + [H]; 473
C-N: [C]#N + O=C1CC(Cc2ccccc2)CC[N]1; 483

### N#CN1CCC(Cl)CC1=O

C-Cl: N#CN1CC[CH]CC1=O + [Cl]; 349
C-H: N#CN1CCC(Cl)[CH]C1=O + [H]; 393
C-H: N#CN1[CH]CC(Cl)CC1=O + [H]; 398
C-H: N#CN1CC[C](Cl)CC1=O + [H]; 406
C-H: N#CN1C[CH]C(Cl)CC1=O + [H]; 417
C-N: [C]#N + O=C1CC(Cl)CC[N]1; 481

### N#CN1CCC(F)CC1=O

C-H: N#CN1[CH]CC(F)CC1=O + [H]; 399
C-H: N#CN1CCC(F)[CH]C1=O + [H]; 402
C-H: N#CN1CC[C](F)CC1=O + [H]; 417
C-H: N#CN1C[CH]C(F)CC1=O + [H]; 425
C-F: N#CN1CC[CH]CC1=O + [F]; 474
C-N: [C]#N + O=C1CC(F)CC[N]1; 481